Bond dissociation enthalpy by substituent, computed (gas phase, 298.15 K, ±0.02 eV)

| substituent | molecule | product | bond dissociation enthalpy (eV) |
| --- | --- | --- | --- |
| vinyl | C=CCC(C)(C)CN | C=C[CH]C(C)(C)CN + [H] | 3.818 |
| ethynyl | C#CCC(C)(C)CN | C#C[CH]C(C)(C)CN + [H] | 3.898 |
| phenyl | CC(C)(CN)Cc1ccccc1 | CC(C)([CH]c1ccccc1)CN + [H] | 3.965 |
| formyl | CC(C)(CN)CC=O | CC(C)([CH]C=O)CN + [H] | 3.969 |
| amino | CC(C)(CN)CN | CC(C)([CH]N)CN + [H] | 4.027 |
| methylthio | CSCC(C)(C)CN | CS[CH]C(C)(C)CN + [H] | 4.033 |
| cyano | CC(C)(CN)CC#N | CC(C)([CH]C#N)CN + [H] | 4.077 |
| dimethylamino | CN(C)CC(C)(C)CN | CN(C)[CH]C(C)(C)CN + [H] | 4.115 |
| mercapto | CC(C)(CN)CS | CC(C)([CH]S)CN + [H] | 4.122 |
| methoxycarbonyl | COC(=O)CC(C)(C)CN | COC(=O)[CH]C(C)(C)CN + [H] | 4.162 |
| tert-butyl | CC(C)(C)CC(C)(C)CN | CC(C)(C)[CH]C(C)(C)CN + [H] | 4.216 |
| carbamoyl | CC(C)(CN)CC(N)=O | CC(C)([CH]C(N)=O)CN + [H] | 4.219 |
| cyclopropyl | CC(C)(CN)CC1CC1 | CC(C)([CH]C1CC1)CN + [H] | 4.230 |
| chloro | CC(C)(CN)CCl | CC(C)([CH]Cl)CN + [H] | 4.267 |
| methyl | CCC(C)(C)CN | C[CH]C(C)(C)CN + [H] | 4.271 |
| hydroxymethyl | CC(C)(CN)CCO | CC(C)([CH]CO)CN + [H] | 4.302 |
| bromo | CC(C)(CN)CBr | CC(C)([CH]Br)CN + [H] | 4.308 |
| acetoxy | CC(=O)OCC(C)(C)CN | CC(=O)O[CH]C(C)(C)CN + [H] | 4.336 |
| fluoro | CC(C)(CN)CF | CC(C)([CH]F)CN + [H] | 4.367 |
| H | CC(C)(C)CN | [CH2]C(C)(C)CN + [H] | 4.419 |

| substituent | molecule | product | bond dissociation enthalpy (eV) |
| --- | --- | --- | --- |
| H | N#Cc1ccccc1 (benzonitrile) | N#Cc1[c]cccc1 + [H] | 4.966 |
| methoxycarbonyl | COC(=O)c1cccc(C#N)c1 | COC(=O)c1cc[c]c(C#N)c1 + [H] | 4.974 |
| cyclobutyl | N#Cc1cccc(C2CCC2)c1 | N#Cc1[c]ccc(C2CCC2)c1 + [H] | 4.976 |
| isopropyl | CC(C)c1cccc(C#N)c1 | CC(C)c1cc[c]c(C#N)c1 + [H] | 4.976 |
| formyl | N#Cc1cccc(C=O)c1 | N#Cc1[c]ccc(C=O)c1 + [H] | 4.976 |
| carbamoyl | N#Cc1cccc(C(N)=O)c1 | N#Cc1[c]ccc(C(N)=O)c1 + [H] | 4.977 |
| hydroxymethyl | N#Cc1cccc(CO)c1 | N#Cc1[c]ccc(CO)c1 + [H] | 4.978 |
| phenyl | N#Cc1cccc(-c2ccccc2)c1 | N#Cc1[c]ccc(-c2ccccc2)c1 + [H] | 4.981 |
| chloromethyl | N#Cc1cccc(CCl)c1 | N#Cc1[c]ccc(CCl)c1 + [H] | 4.981 |
| methylsulfonyl | CS(=O)(=O)c1cccc(C#N)c1 | CS(=O)(=O)c1cc[c]c(C#N)c1 + [H] | 4.983 |
| cyclopropyl | N#Cc1cccc(C2CC2)c1 | N#Cc1[c]ccc(C2CC2)c1 + [H] | 4.984 |
| 4-fluorophenyl | N#Cc1cccc(-c2ccc(F)cc2)c1 | N#Cc1[c]ccc(-c2ccc(F)cc2)c1 + [H] | 4.984 |
| cyano | N#Cc1cccc(C#N)c1 | N#Cc1[c]ccc(C#N)c1 + [H] | 4.990 |
| nitro | N#Cc1cccc([N+](=O)[O-])c1 | N#Cc1[c]ccc([N+](=O)[O-])c1 + [H] | 4.998 |
| mercapto | N#Cc1cccc(S)c1 | N#Cc1[c]ccc(S)c1 + [H] | 4.999 |
| methoxy | COc1cccc(C#N)c1 | COc1cc[c]c(C#N)c1 + [H] | 5.007 |
| trifluoromethoxy | N#Cc1cccc(OC(F)(F)F)c1 | N#Cc1[c]ccc(OC(F)(F)F)c1 + [H] | 5.015 |